## Computed conformers (gas phase, atoms numbered as in the SMILES, hydrogens last, ±0.004 eV)

### N[C@H]1CC[C@@H]2CNS[C@H]2[C@H](C(F)(F)F)CC1

conformer: shape, ΔE (eV)
1: H17-N1-C2-C3 62°; C9-C10-C11-F12 61°, 0.000
2: H17-N1-C2-C3 54°; C9-C10-C11-F12 -69°, 0.041
3: H17-N1-C2-C3 -64°; C9-C10-C11-F12 52°, 0.068
4: H17-N1-C2-C3 -66°; C9-C10-C11-F12 52°, 0.077

### c1ccc(COc2ccncn2)cc1

1: C3-C4-C5-O6 115°; C4-C5-O6-C7 -78°; C5-O6-C7-C8 175°, 0.000
2: C3-C4-C5-O6 -62°; C4-C5-O6-C7 -76°; C5-O6-C7-C8 174°, 0.001
3: C3-C4-C5-O6 -52°; C4-C5-O6-C7 -75°; C5-O6-C7-C8 174°, 0.003
4: C3-C4-C5-O6 -90°; C4-C5-O6-C7 180°; C5-O6-C7-C8 180°, 0.012
5: C3-C4-C5-O6 105°; C4-C5-O6-C7 179°; C5-O6-C7-C8 -179°, 0.013